## Computed enthalpies of isomers (gas phase, 298.15 K, machine-learned potential, ±1 kJ/mol)

### C7H9F3O2

| isomer | ΔH relative to the lowest isomer listed (kJ/mol) |
| --- | --- |
| CCCC(=O)/C=C(\O)C(F)(F)F | 0 |
| CCCC(=O)/C=C(/O)C(F)(F)F | 56 |

### C13H25NS

| isomer | ΔH relative to the lowest isomer listed (kJ/mol) |
| --- | --- |
| CC[C@@]1(SC)CCC[C@@H]2CCCC[C@H]2N1 | 0 |
| CC[C@@]1(SC)CCC[C@H]2CCCC[C@@H]2N1 | 15 |
| CC[C@@]1(SC)CCC[C@@H]2CCCC[C@@H]2N1 | 21 |
| CC[C@@]1(SC)CCC[C@H]2CCCC[C@H]2N1 | 18 |

### C10H11NO2S

| isomer | ΔH relative to the lowest isomer listed (kJ/mol) |
| --- | --- |
| C[S@@](=O)/C=C\c1cccc(C(N)=O)c1 | 5 |
| C[S@@](=O)/C=C/c1cccc(C(N)=O)c1 | 0 |